Calculated positions (Å) and forces (eV/Å, ±0.009), one bond to hydrogen stretched or pressed. Atoms in the order of the SMILES, hydrogens last

molecule	bond	relaxed length (Å)	length (Å)	force on H, away from its neighbour (eV/Å)	energy above the relaxed shape (eV)
O=C(O)C/C=N\OC(=O)CCC(=O)O	O14–H23	0.977	1.076	-3.044	0.169
O=C(CO)CC1CC1	C3–H10	1.094	1.422	-4.255	0.948
N#Cc1ccc([C@H](CC=O)Cc2ccco2)cc1	C8–H23	1.092	1.005	3.652	0.146
C=CO[C@H](/C=C\C(C)C)OC(F)(F)F	C2–H17	1.080	0.993	3.960	0.157

**O=C(O)C/C=N\OC(=O)CCC(=O)O**

atom	x (Å)	y (Å)	z (Å)	Fx (eV/Å)	Fy (eV/Å)	Fz (eV/Å)
O1	-0.649	2.419	-1.466	0.130	0.058	-0.122
C2	-1.571	2.234	-0.710	-0.156	-0.099	0.137
O3	-2.403	3.216	-0.341	0.077	-0.011	-0.052
C4	-1.920	0.922	-0.057	0.019	0.023	0.010
C5	-1.511	0.950	1.391	-0.019	0.026	-0.013
N6	-0.681	0.184	1.984	0.028	-0.035	0.000
O7	-0.164	-0.758	1.074	-0.006	0.003	0.023
C8	0.872	-1.507	1.581	-0.004	0.006	-0.001
O9	1.283	-1.444	2.697	-0.006	0.006	-0.009
C10	1.394	-2.374	0.463	0.015	-0.012	-0.013
C11	2.119	-1.545	-0.606	0.001	0.003	0.036
C12	1.160	-0.622	-1.318	0.027	0.307	-0.021
O13	0.189	-1.002	-1.927	-0.112	-0.100	-0.055
O14	1.491	0.662	-1.175	-2.126	1.627	-1.130
H15	-2.095	4.025	-0.771	-0.015	0.006	0.008
H16	-1.434	0.118	-0.598	0.015	-0.011	-0.011
H17	-3.003	0.803	-0.102	-0.009	0.004	-0.005
H18	-1.951	1.696	2.042	0.003	-0.004	-0.003
H19	0.560	-2.900	-0.002	0.008	0.005	0.006
H20	2.077	-3.095	0.904	-0.010	0.008	-0.001
H21	2.532	-2.225	-1.349	0.004	-0.012	-0.007
H22	2.932	-0.972	-0.168	-0.006	-0.008	0.001
H23	0.702	1.268	-1.584	2.141	-1.790	1.222

**O=C(CO)CC1CC1**

atom	x (Å)	y (Å)	z (Å)	Fx (eV/Å)	Fy (eV/Å)	Fz (eV/Å)
O1	1.424	-0.214	-2.051	-0.008	-0.045	-0.056
C2	0.379	-0.116	-1.443	-0.085	-0.149	0.366
C3	-0.704	-1.149	-1.654	-0.585	-1.640	2.685
O4	-0.294	-2.148	-2.540	-0.300	0.313	0.348
C5	0.129	0.977	-0.436	-0.019	-0.009	-0.059
C6	0.654	0.551	0.917	-0.033	-0.019	0.016
C7	0.104	1.197	2.154	0.041	0.008	0.045
C8	-0.229	-0.237	1.843	0.028	0.015	0.042
H9	-1.595	-0.632	-2.029	-0.099	-0.229	0.309
H10	-1.040	-1.700	-0.387	1.006	1.729	-3.756
H11	0.593	-1.888	-2.824	0.077	0.000	0.095
H12	-0.941	1.184	-0.361	0.003	-0.006	0.006
H13	0.641	1.876	-0.778	-0.007	-0.005	0.006
H14	1.706	0.304	0.929	0.003	0.000	-0.003
H15	-0.678	1.929	2.025	-0.015	0.013	-0.006
H16	0.785	1.396	2.967	-0.010	0.005	-0.014
H17	0.224	-1.008	2.447	-0.005	0.017	-0.016
H18	-1.236	-0.450	1.515	0.006	0.004	-0.005

**N#Cc1ccc([C@H](CC=O)Cc2ccco2)cc1**

atom	x (Å)	y (Å)	z (Å)	Fx (eV/Å)	Fy (eV/Å)	Fz (eV/Å)
N1	-0.619	3.780	-4.541	-0.003	0.000	0.005
C2	-0.702	3.099	-3.607	0.003	-0.003	0.009
C3	-0.801	2.252	-2.453	-0.020	0.009	-0.032
C4	-1.959	1.503	-2.236	-0.017	0.012	-0.024
C5	-2.043	0.684	-1.120	0.030	-0.002	0.027
C6	-0.990	0.594	-0.207	-0.003	0.013	-0.030
C7	-1.098	-0.359	0.957	-0.117	-0.018	0.012
C8	-0.489	0.200	2.237	-3.403	-0.014	0.117
C9	-0.900	-0.548	3.476	-0.111	-0.027	-0.041
O10	-1.702	-1.450	3.497	0.017	0.017	0.029
C11	-0.508	-1.741	0.581	0.033	-0.010	0.013
C12	0.944	-1.728	0.271	-0.012	0.006	0.004
C13	1.649	-1.682	-0.888	0.008	-0.009	0.014
C14	3.035	-1.649	-0.525	-0.017	0.000	0.025
C15	3.067	-1.677	0.828	0.020	-0.005	0.014
O16	1.804	-1.725	1.336	-0.017	0.023	-0.008
C17	0.160	1.351	-0.439	-0.024	-0.007	-0.007
C18	0.259	2.176	-1.551	0.011	-0.015	0.029
H19	-2.780	1.569	-2.936	0.017	-0.002	0.015
H20	-2.941	0.106	-0.951	-0.012	-0.005	-0.002
H21	-2.159	-0.531	1.151	0.017	-0.001	-0.022
H22	-0.791	1.242	2.387	-0.077	0.001	0.002
H23	0.516	0.205	2.211	3.650	0.022	-0.127
H24	-0.422	-0.206	4.410	0.016	-0.002	0.015
H25	-0.703	-2.434	1.399	-0.006	0.004	-0.002
H26	-1.035	-2.111	-0.297	-0.004	0.004	-0.003
H27	1.229	-1.668	-1.878	-0.006	-0.002	-0.014
H28	3.885	-1.619	-1.181	0.014	0.002	-0.014
H29	3.864	-1.684	1.549	-0.013	0.002	-0.015
H30	0.995	1.294	0.244	0.017	-0.003	0.013
H31	1.153	2.757	-1.725	0.007	0.007	-0.004

**C=CO[C@H](/C=C\C(C)C)OC(F)(F)F**

atom	x (Å)	y (Å)	z (Å)	Fx (eV/Å)	Fy (eV/Å)	Fz (eV/Å)
C1	2.246	0.008	2.837	-0.037	0.034	-0.072
C2	2.393	-1.109	2.131	-1.643	3.146	-1.336
O3	1.998	-1.357	0.845	-0.078	0.070	-0.100
C4	1.270	-0.377	0.187	0.015	-0.029	0.009
C5	0.628	-1.020	-0.992	0.031	-0.007	-0.006
C6	-0.660	-0.913	-1.320	-0.010	0.007	-0.014
C7	-1.735	-0.125	-0.634	-0.007	0.009	-0.030
C8	-2.386	0.829	-1.636	-0.026	-0.015	0.033
C9	-2.776	-1.072	-0.040	-0.012	-0.002	-0.004
O10	2.243	0.618	-0.234	0.003	-0.004	0.003
C11	1.799	1.863	-0.422	-0.018	0.005	0.010
F12	1.206	2.374	0.672	-0.002	-0.001	0.000
F13	2.827	2.632	-0.725	0.024	0.012	-0.004
F14	0.899	1.963	-1.407	-0.008	-0.012	-0.006
H15	1.811	0.914	2.451	-0.001	0.014	0.016
H16	2.601	0.008	3.855	0.006	-0.003	0.001
H17	2.828	-1.920	2.503	1.734	-3.235	1.486
H18	0.563	0.102	0.862	0.004	-0.008	0.000
H19	1.302	-1.621	-1.590	-0.020	0.009	0.011
H20	-0.993	-1.455	-2.201	0.000	-0.003	0.007
H21	-1.308	0.471	0.174	0.007	-0.001	-0.001
H22	-1.658	1.520	-2.053	0.015	0.014	-0.012
H23	-3.175	1.407	-1.154	0.005	-0.005	-0.006
H24	-2.836	0.266	-2.456	0.008	0.004	0.006
H25	-2.329	-1.743	0.692	-0.002	0.000	0.005
H26	-3.226	-1.682	-0.826	0.005	0.003	0.012
H27	-3.573	-0.509	0.446	0.007	-0.007	-0.008